## Acidities (computed, isolated molecules, 298.15 K, machine-learned potential, ±2 kJ/mol)

### CN1CC([N+](=O)[O-])CC1=O

| ion formed | atom | deprotonation enthalpy (kJ/mol) |
| --- | --- | --- |
| CN1C[C-]([N+](=O)[O-])CC1=O | C | 1438 |
| CN1CC([N+](=O)[O-])[CH-]C1=O | C | 1483 |

### N#Cc1ccc(NCC(=O)O)cc1

| ion formed | atom | deprotonation enthalpy (kJ/mol) |
| --- | --- | --- |
| N#Cc1ccc(NCC(=O)[O-])cc1 | O | 1357 |
| N#Cc1ccc([N-]CC(=O)O)cc1 | N | 1384 |
| N#Cc1ccc(N[CH-]C(=O)O)cc1 | C | 1452 |

### CCNCC(C)(C)C

| ion formed | atom | deprotonation enthalpy (kJ/mol) |
| --- | --- | --- |
| CC[N-]CC(C)(C)C | N | 1616 |

### CC(=O)c1ncccc1N

| ion formed | atom | deprotonation enthalpy (kJ/mol) |
| --- | --- | --- |
| CC(=O)c1ncccc1[NH-] | N | 1484 |
| [CH2-]C(=O)c1ncccc1N | C | 1513 |

### CC(=O)NCOC(=O)C(O)C(C)=O

| ion formed | atom | deprotonation enthalpy (kJ/mol) |
| --- | --- | --- |
| CC(=O)NCOC(=O)[C-](O)C(C)=O | C | 1400 |
| CC(=O)[N-]COC(=O)C(O)C(C)=O | N | 1431 |
| CC(=O)NCOC(=O)C([O-])C(C)=O | O | 1442 |
| [CH2-]C(=O)C(O)C(=O)OCNC(C)=O | C | 1447 |
| [CH2-]C(=O)NCOC(=O)C(O)C(C)=O | C | 1503 |

### NCC1CC(C2CC2)C(=O)O1

| ion formed | atom | deprotonation enthalpy (kJ/mol) |
| --- | --- | --- |
| NCC1C[C-](C2CC2)C(=O)O1 | C | 1525 |
| [NH-]CC1CC(C2CC2)C(=O)O1 | N | 1602 |

### CC(=O)Cc1ccc[nH]1

| ion formed | atom | deprotonation enthalpy (kJ/mol) |
| --- | --- | --- |
| CC(=O)[CH-]c1ccc[nH]1 | C | 1448 |
| CC(=O)Cc1ccc[n-]1 | N | 1466 |
| [CH2-]C(=O)Cc1ccc[nH]1 | C | 1486 |